Calculated forces (±0.2 kcal/mol/Å), one bond to hydrogen stretched or pressed. Atoms in the order of the SMILES, hydrogens last

molecule                       bond    relaxed length (Å)  length (Å)  force on H, away from its neighbour (kcal/mol/Å)  energy above the relaxed shape (kcal/mol)
C=C(C)N[C@@H](C(=O)O)C(C)(C)C  C3–H17  1.092               1.004       85.0                                              3.4